## Computed bond strengths (isolated molecules, 298.15 K, some bonds left out, ±0.5 kcal/mol)

### NC(S)C(=O)NCC1CC1

bond	radicals formed	bond dissociation enthalpy (kcal/mol)
C-N	amino radical ([NH2]) + O=C([CH]S)NCC1CC1	74.3
C-S	N[CH]C(=O)NCC1CC1 + sulfanyl radical ([SH])	59.0
C-C	N[CH]S + O=[C]NCC1CC1	79.2
C-N	NC(S)[C]=O + [NH]CC1CC1	99.9
C-N	[NH]C(=O)C(N)S + [CH2]C1CC1	96.6
C-C	[CH2]NC(=O)C(N)S + [CH]1CC1	92.3
N-H	[NH]C(S)C(=O)NCC1CC1 + hydrogen atom ([H])	102.0
C-H	N[C](S)C(=O)NCC1CC1 + hydrogen atom ([H])	80.1
S-H	NC([S])C(=O)NCC1CC1 + hydrogen atom ([H])	89.0
N-H	NC(S)C(=O)[N]CC1CC1 + hydrogen atom ([H])	110.1
C-H	NC(S)C(=O)N[CH]C1CC1 + hydrogen atom ([H])	92.3
C-H	NC(S)C(=O)NC[C]1CC1 + hydrogen atom ([H])	106.8
C-H	NC(S)C(=O)NCC1[CH]C1 + hydrogen atom ([H])	108.9

### C=Cc1ccc(Br)[nH]1

bond	radicals formed	bond dissociation enthalpy (kcal/mol)
C-C	vinyl radical ([CH]=C) + Brc1cc[c][nH]1	125.5
C-Br	C=Cc1cc[c][nH]1 + bromine atom ([Br])	86.9
C-H	[CH]=Cc1ccc(Br)[nH]1 + hydrogen atom ([H])	110.9
C-H	C=[C]c1ccc(Br)[nH]1 + hydrogen atom ([H])	104.0
C-H	C=Cc1[c]cc(Br)[nH]1 + hydrogen atom ([H])	119.5
C-H	C=Cc1c[c]c(Br)[nH]1 + hydrogen atom ([H])	120.7
N-H	C=CC1=CC=C(Br)[N]1 + hydrogen atom ([H])	84.7

### BrC1CCNCO1

bond	radicals formed	bond dissociation enthalpy (kcal/mol)
C-Br	bromine atom ([Br]) + [CH]1CCNCO1	70.6
C-H	Br[C]1CCNCO1 + hydrogen atom ([H])	97.4
C-H	BrC1C[CH]NCO1 + hydrogen atom ([H])	96.4
N-H	BrC1CC[N]CO1 + hydrogen atom ([H])	98.6
C-H	BrC1CCN[CH]O1 + hydrogen atom ([H])	98.2

### CC(=O)NCCc1cccc(CN)c1

bond	radicals formed	bond dissociation enthalpy (kcal/mol)
C-C	methyl radical ([CH3]) + NCc1cccc(CCN[C]=O)c1	89.3
C-N	acetyl radical (C[C]=O) + [NH]CCc1cccc(CN)c1	98.3
C-N	CC([NH])=O + [CH2]Cc1cccc(CN)c1	98.3
C-C	[CH2]NC(C)=O + [CH2]c1cccc(CN)c1	73.4
C-C	[CH2]CNC(C)=O + NCc1c[c]ccc1	105.5
C-C	CC(=O)NCCc1c[c]ccc1 + [CH2]N	96.0
C-N	[CH2]c1cccc(CCNC(C)=O)c1 + amino radical ([NH2])	73.9
C-H	[CH2]C(=O)NCCc1cccc(CN)c1 + hydrogen atom ([H])	98.7
N-H	CC(=O)[N]CCc1cccc(CN)c1 + hydrogen atom ([H])	108.9
C-H	CC(=O)N[CH]Cc1cccc(CN)c1 + hydrogen atom ([H])	94.5
C-H	CC(=O)NC[CH]c1cccc(CN)c1 + hydrogen atom ([H])	91.2
C-H	CC(=O)NCCc1[c]ccc(CN)c1 + hydrogen atom ([H])	112.7
C-H	CC(=O)NCCc1c[c]cc(CN)c1 + hydrogen atom ([H])	112.5
C-H	CC(=O)NCCc1cc[c]c(CN)c1 + hydrogen atom ([H])	112.9
C-H	CC(=O)NCCc1cccc([CH]N)c1 + hydrogen atom ([H])	81.1
N-H	CC(=O)NCCc1cccc(C[NH])c1 + hydrogen atom ([H])	99.7
C-H	CC(=O)NCCc1[c]c(CN)ccc1 + hydrogen atom ([H])	112.6

### Fc1ccc(C2CC2)nn1

bond	radicals formed	bond dissociation enthalpy (kcal/mol)
C-F	fluorine atom ([F]) + [c]1ccc(C2CC2)nn1	125.5
C-C	Fc1cc[c]nn1 + [CH]1CC1	113.2
C-H	Fc1[c]cc(C2CC2)nn1 + hydrogen atom ([H])	112.9
C-H	Fc1c[c]c(C2CC2)nn1 + hydrogen atom ([H])	111.8
C-H	Fc1ccc([C]2CC2)nn1 + hydrogen atom ([H])	101.8
C-H	Fc1ccc(C2[CH]C2)nn1 + hydrogen atom ([H])	109.0

### FC(F)(F)c1cnc(Cl)cn1

bond	radicals formed	bond dissociation enthalpy (kcal/mol)
C-F	fluorine atom ([F]) + F[C](F)c1cnc(Cl)cn1	127.1
C-C	F[C](F)F + Clc1cn[c]cn1	103.9
C-Cl	FC(F)(F)c1cn[c]cn1 + chlorine atom ([Cl])	92.3
C-H	FC(F)(F)c1[c]nc(Cl)cn1 + hydrogen atom ([H])	109.7
C-H	FC(F)(F)c1cnc(Cl)[c]n1 + hydrogen atom ([H])	109.6

### C=CC(COC)OC=C[Si](C)(C)C

bond	radicals formed	bond dissociation enthalpy (kcal/mol)
C-C	vinyl radical ([CH]=C) + COC[CH]OC=C[Si](C)(C)C	97.3
C-C	C=C[CH]OC=C[Si](C)(C)C + [CH2]OC	69.3
C-O	[CH2]C(C=C)OC=C[Si](C)(C)C + methoxy radical (C[O])	85.5
C-O	C=CC(C[O])OC=C[Si](C)(C)C + methyl radical ([CH3])	83.3
C-O	C=C[CH]COC + C[Si](C)(C)C=C[O]	51.2
C-O	C=CC([O])COC + [CH]=C[Si](C)(C)C	98.5
C-Si	[CH]=COC(C=C)COC + C[Si](C)C	105.6
C-Si	C=CC(COC)OC=C[Si](C)C + methyl radical ([CH3])	92.0
C-H	[CH]=CC(COC)OC=C[Si](C)(C)C + hydrogen atom ([H])	111.5
C-H	C=[C]C(COC)OC=C[Si](C)(C)C + hydrogen atom ([H])	108.4
C-H	C=C[C](COC)OC=C[Si](C)(C)C + hydrogen atom ([H])	82.4
C-H	C=CC([CH]OC)OC=C[Si](C)(C)C + hydrogen atom ([H])	95.6
C-H	[CH2]OCC(C=C)OC=C[Si](C)(C)C + hydrogen atom ([H])	96.4
C-H	C=CC(COC)O[C]=C[Si](C)(C)C + hydrogen atom ([H])	106.0
C-H	C=CC(COC)OC=[C][Si](C)(C)C + hydrogen atom ([H])	104.0
C-H	[CH2][Si](C)(C)C=COC(C=C)COC + hydrogen atom ([H])	101.3

### C=Cc1cc(O)on1

bond	radicals formed	bond dissociation enthalpy (kcal/mol)
C-C	vinyl radical ([CH]=C) + Oc1c[c]no1	121.1
C-O	C=Cc1c[c]on1 + hydroxyl radical ([OH])	118.8
C-H	[CH]=Cc1cc(O)on1 + hydrogen atom ([H])	111.7
C-H	C=[C]c1cc(O)on1 + hydrogen atom ([H])	108.5
C-H	C=Cc1[c]c(O)on1 + hydrogen atom ([H])	122.4
O-H	C=Cc1cc([O])on1 + hydrogen atom ([H])	78.3